Bond dissociation enthalpy by substituent, computed (isolated molecules, 298.15 K, machine-learned potential, ±0.5 kcal/mol)

substituent	molecule	product	bond dissociation enthalpy (kcal/mol)
acetyl	CC(=O)c1cccc(S(=O)(=O)NCS(C)(=O)=O)c1	CC(=O)c1cccc(S(=O)(=O)[N]CS(C)(=O)=O)c1 + [H]	102.4
carbamoyl	CS(=O)(=O)CNS(=O)(=O)c1cccc(C(N)=O)c1	CS(=O)(=O)C[N]S(=O)(=O)c1cccc(C(N)=O)c1 + [H]	102.9
hydroxy	CS(=O)(=O)CNS(=O)(=O)c1cccc(O)c1	CS(=O)(=O)C[N]S(=O)(=O)c1cccc(O)c1 + [H]	103.7
hydroxymethyl	CS(=O)(=O)CNS(=O)(=O)c1cccc(CO)c1	CS(=O)(=O)C[N]S(=O)(=O)c1cccc(CO)c1 + [H]	103.8
isopropyl	CC(C)c1cccc(S(=O)(=O)NCS(C)(=O)=O)c1	CC(C)c1cccc(S(=O)(=O)[N]CS(C)(=O)=O)c1 + [H]	103.9
aminomethyl	CS(=O)(=O)CNS(=O)(=O)c1cccc(CN)c1	CS(=O)(=O)C[N]S(=O)(=O)c1cccc(CN)c1 + [H]	104.4
vinyl	C=Cc1cccc(S(=O)(=O)NCS(C)(=O)=O)c1	C=Cc1cccc(S(=O)(=O)[N]CS(C)(=O)=O)c1 + [H]	104.7
cyclopropyl	CS(=O)(=O)CNS(=O)(=O)c1cccc(C2CC2)c1	CS(=O)(=O)C[N]S(=O)(=O)c1cccc(C2CC2)c1 + [H]	104.9

substituent	molecule	product	bond dissociation enthalpy (kcal/mol)
H	CC(=O)NC[N+](=O)[O-]	C[C]=O + [NH]C[N+](=O)[O-]	95.8
ethyl	CCCC(=O)NC[N+](=O)[O-]	CCC[C]=O + [NH]C[N+](=O)[O-]	96.3
acetoxy	CC(=O)OCC(=O)NC[N+](=O)[O-]	CC(=O)OC[C]=O + [NH]C[N+](=O)[O-]	96.8
chloro	O=C(CCl)NC[N+](=O)[O-]	O=[C]CCl + [NH]C[N+](=O)[O-]	97.0
phenyl	O=C(Cc1ccccc1)NC[N+](=O)[O-]	O=[C]Cc1ccccc1 + [NH]C[N+](=O)[O-]	98.0
cyano	N#CCC(=O)NC[N+](=O)[O-]	N#CC[C]=O + [NH]C[N+](=O)[O-]	98.6
carbamoyl	NC(=O)CC(=O)NC[N+](=O)[O-]	NC(=O)C[C]=O + [NH]C[N+](=O)[O-]	99.3
carboxy	O=C(O)CC(=O)NC[N+](=O)[O-]	O=[C]CC(=O)O + [NH]C[N+](=O)[O-]	99.4

substituent	molecule	product	bond dissociation enthalpy (kcal/mol)
methylthio	CSCC(=O)c1ccccc1	CSCC(=O)c1[c]cccc1 + [H]	111.5
acetoxy	CC(=O)OCC(=O)c1ccccc1	CC(=O)OCC(=O)c1[c]cccc1 + [H]	111.5
nitro	O=C(C[N+](=O)[O-])c1ccccc1	O=C(C[N+](=O)[O-])c1[c]cccc1 + [H]	111.7
hydroxymethyl	O=C(CCO)c1ccccc1	O=C(CCO)c1[c]cccc1 + [H]	111.8
carbamoyl	NC(=O)CC(=O)c1ccccc1	NC(=O)CC(=O)c1[c]cccc1 + [H]	112.0
cyano	N#CCC(=O)c1ccccc1	N#CCC(=O)c1[c]cccc1 + [H]	112.0
methylsulfonyl	CS(=O)(=O)CC(=O)c1ccccc1	CS(=O)(=O)CC(=O)c1[c]cccc1 + [H]	112.1
ethynyl	C#CCC(=O)c1ccccc1	C#CCC(=O)c1[c]cccc1 + [H]	112.1